Isomers (calculated, isolated molecules, 298.15 K)

C6H8N4O (±2 kJ/mol)

isomer: enthalpy above the lowest of these (kJ/mol)
- CC(=O)Nc1ccnc(N)n1: 0.0
- CC(=O)Nc1nccc(N)n1: 8.4
- CC(=O)Nc1ccc(N)nn1: 125.0
- CC(=O)NCC(N)(C#N)C#N: 152.6
- N#Cc1[nH]c(CO)cc1NN: 267.6
- N#CN(N)CCc1ccon1: 405.1

C4H2N2S (±1.4 kJ/mol)

- N#Cc1cscn1: 0.0
- N#Cc1cncs1: 2.2
- N#Cc1cnsc1: 3.5
- N#Cc1nccs1: 8.6
- C#Cc1ncns1: 135.3
- C#Cc1cnsn1: 144.2
- C#Cc1nncs1: 203.7
- C#Cc1cnns1: 215.1

C8H9F3O4 (±1 kJ/mol)

- CC(=O)C[C@@H]1COC(=O)[C@H]1OC(F)(F)F: 0.0
- CC(=O)C[C@@H]1COC(=O)[C@@H]1OC(F)(F)F: 0.8

C7H11NO4S (±1 kJ/mol)

- CC(=O)N/C=C\C(=O)OC[S@@](C)=O: 0.0
- CC(=O)N/C=C/C(=O)OC[S@@](C)=O: 25.9

C14H26N2O5 (±1.3 kJ/mol)

- CC[C@@]1(N(C)[C@@H](C)CNC(C)=O)CO[C@@]1(C=O)OCOC: 0.0
- CC[C@@]1(N(C)[C@H](C)CNC(C)=O)CO[C@@]1(C=O)OCOC: 3.7
- CC[C@@]1(N(C)[C@@H](C)CNC(C)=O)CO[C@]1(C=O)OCOC: 10.2
- CC[C@@]1(N(C)[C@H](C)CNC(C)=O)CO[C@]1(C=O)OCOC: 16.2

C8H13Cl (±1.7 kJ/mol)

- C=C(C)[C@@H]1CC[C@H]1CCl: 0.0
- C=CCC[C@@H](Cl)C1CC1: 20.6
- CC(C)(C)C#CCCCl: 25.1
- CC(C)C=C=CCCCl: 34.4

C9H17NO (±0.9 kJ/mol)

- CC(C)(C)C/C=C/C(=O)CN: 0.0
- CC(C)(C)C/C=C\C(=O)CN: 7.4

C9H15F3S (±2 kJ/mol)

- CC(C)(C)[C@@H]1CC[C@H](C(F)(F)F)S1: 0.0
- CSCC1(C(F)(F)F)CCCCC1: 20.4
- CS[C@@H](CCC(F)(F)F)CC1CC1: 115.7